Tautomeric equilibria (calculated, isolated molecules, 298.15 K, ±0.03 eV):

tautomer A	tautomer B	ΔH (A to B) (eV)	ΔG (A to B) (eV)
COC(=O)CC(N)Oc1nnnn1C	COC(O)=CC(N)Oc1nnnn1C	1.098	1.116